Proton affinities of O=C(O)C1CCC1O (calculated, gas phase, 298.15 K, machine-learned potential, ±1.9 kJ/mol)

ion formed: atom, proton affinity (kJ/mol)
OC(=[OH+])C1CCC1O: O, 853